Relaxed molecules: calculated positions (nm); atoms in the order of the SMILES, hydrogens last

OC/C=C/C=C/C=C/C(F)F

{"atoms": ["O", "C", "C", "C", "C", "C", "C", "C", "C", "F", "F", "H", "H", "H", "H", "H", "H", "H", "H", "H", "H"],
 "positions": [[0.4719, 0.1745, -0.0129], [0.3497, 0.2227, 0.0417], [0.231, 0.1634, -0.0266], [0.1373, 0.0915, 0.0368], [0.023, 0.032, -0.0291], [-0.0712, -0.0398, 0.0351], [-0.1845, -0.0993, -0.0324], [-0.2785, -0.1709, 0.0303], [-0.3948, -0.2326, -0.0393], [-0.5109, -0.1904, 0.0185], [-0.3995, -0.1965, -0.1699], [0.4703, 0.0787, -0.0072], [0.3443, 0.2036, 0.1492], [0.3527, 0.3306, 0.0269], [0.2239, 0.1788, -0.1338], [0.1459, 0.076, 0.144], [0.0141, 0.047, -0.1361], [-0.063, -0.0548, 0.1422], [-0.1923, -0.0844, -0.1394], [-0.2743, -0.1883, 0.1371], [-0.395, -0.3416, -0.0353]]}

C3=C4 E: C2 and C5 on opposite sides
C5=C6 E: C4 and C7 on opposite sides
C7=C8 E: C6 and C9 on opposite sides

CCCC(=O)CC(F)(F)F

{"atoms": ["C", "C", "C", "C", "O", "C", "C", "F", "F", "F", "H", "H", "H", "H", "H", "H", "H", "H", "H"],
 "positions": [[0.2447, 0.0883, 0.0764], [0.1967, -0.0257, -0.0123], [0.0488, -0.0557, 0.0058], [-0.0416, 0.0517, -0.0496], [-0.0016, 0.1404, -0.1214], [-0.1892, 0.0489, -0.0114], [-0.2584, -0.0826, -0.0363], [-0.3906, -0.0702, -0.0224], [-0.2187, -0.1784, 0.0486], [-0.2352, -0.1278, -0.1601], [0.3516, 0.1052, 0.0639], [0.1933, 0.181, 0.0519], [0.2268, 0.0659, 0.1816], [0.2531, -0.1163, 0.0104], [0.2154, -0.0016, -0.1169], [0.0212, -0.1487, -0.0447], [0.0239, -0.0713, 0.1111], [-0.2403, 0.1254, -0.0693], [-0.1999, 0.0714, 0.0947]]}

C#C/N=C/C=C/C1CC1

{"atoms": ["C", "C", "N", "C", "C", "C", "C", "C", "C", "H", "H", "H", "H", "H", "H", "H", "H", "H"],
 "positions": [[0.2299, 0.4053, -0.2097], [0.1858, 0.2968, -0.1798], [0.1418, 0.1723, -0.1557], [0.0685, 0.1525, -0.0515], [0.0182, 0.0211, -0.0203], [-0.0589, -0.0002, 0.0877], [-0.1157, -0.1296, 0.1288], [-0.1576, -0.2301, 0.0237], [-0.0368, -0.2568, 0.1068], [0.2681, 0.501, -0.2347], [0.0423, 0.2343, 0.0158], [0.0459, -0.0586, -0.0883], [-0.0822, 0.0849, 0.1509], [-0.1765, -0.1267, 0.2181], [-0.1433, -0.2004, -0.079], [-0.2468, -0.2877, 0.0432], [0.0602, -0.2453, 0.0608], [-0.043, -0.3328, 0.1832]]}

N3=C4 E: C2 and C5 on opposite sides
C5=C6 E: C4 and C7 on opposite sides

CC(=O)/C=C\c1cccc(C(F)(F)F)c1

{"atoms": ["C", "C", "O", "C", "C", "C", "C", "C", "C", "C", "C", "F", "F", "F", "C", "H", "H", "H", "H", "H", "H", "H", "H", "H"],
 "positions": [[-0.3993, -0.2088, 0.042], [-0.2716, -0.1493, -0.0123], [-0.2047, -0.2092, -0.0942], [-0.2396, -0.0148, 0.0414], [-0.1253, 0.057, 0.0426], [0.0108, 0.0354, -0.0076], [0.0499, -0.0619, -0.1006], [0.1827, -0.0718, -0.1399], [0.2791, 0.0138, -0.0885], [0.2409, 0.1111, 0.0032], [0.3421, 0.2085, 0.0556], [0.4651, 0.1562, 0.0587], [0.3129, 0.2494, 0.1796], [0.3488, 0.3188, -0.0207], [0.1084, 0.1225, 0.0425], [-0.4099, -0.3108, 0.0066], [-0.3995, -0.2063, 0.1509], [-0.4842, -0.1493, 0.0081], [-0.3225, 0.0305, 0.0945], [-0.1338, 0.1509, 0.0963], [-0.0242, -0.1289, -0.1409], [0.2112, -0.1475, -0.2117], [0.3824, 0.0057, -0.119], [0.0804, 0.199, 0.1136]]}

C4=C5 Z: C2 and C6 on the same side

C#CCC(=O)NCS

{"atoms": ["C", "C", "C", "C", "O", "N", "C", "S", "H", "H", "H", "H", "H", "H", "H"],
 "positions": [[0.2922, 0.0798, 0.0476], [0.2208, 0.0056, -0.0151], [0.1304, -0.0821, -0.0886], [-0.0183, -0.0567, -0.067], [-0.1013, -0.1313, -0.1157], [-0.0514, 0.0527, 0.0057], [-0.1891, 0.0769, 0.0389], [-0.2549, -0.0291, 0.1714], [0.3571, 0.1439, 0.102], [0.1482, -0.0734, -0.1958], [0.1483, -0.1861, -0.0621], [0.0214, 0.0991, 0.0572], [-0.2494, 0.0624, -0.05], [-0.1999, 0.1791, 0.0738], [-0.2538, -0.1407, 0.0976]]}

COC(=O)CN(C)C(=O)CSC

{"atoms": ["C", "O", "C", "O", "C", "N", "C", "C", "O", "C", "S", "C", "H", "H", "H", "H", "H", "H", "H", "H", "H", "H", "H", "H", "H"],
 "positions": [[0.245, 0.0473, -0.293], [0.208, -0.0598, -0.2052], [0.0979, -0.0367, -0.1329], [0.0323, 0.0639, -0.1393], [0.0668, -0.156, -0.0445], [-0.0416, -0.1295, 0.0462], [-0.1758, -0.1485, -0.0058], [-0.0108, -0.0491, 0.1523], [0.1046, -0.0153, 0.1743], [-0.1221, -0.0026, 0.2432], [-0.2159, 0.1349, 0.1722], [-0.0812, 0.2494, 0.1378], [0.1674, 0.0634, -0.3673], [0.2597, 0.1388, -0.2362], [0.3374, 0.0158, -0.34], [0.0409, -0.2403, -0.1085], [0.1569, -0.1811, 0.0109], [-0.2011, -0.0717, -0.0789], [-0.2488, -0.1451, 0.0742], [-0.1814, -0.2467, -0.0526], [-0.0754, 0.0287, 0.3363], [-0.1946, -0.0809, 0.2645], [-0.0228, 0.2676, 0.2278], [-0.0174, 0.2114, 0.0585], [-0.128, 0.3421, 0.1056]]}

CCCOC(=O)COc1ccccc1

{"atoms": ["C", "C", "C", "O", "C", "O", "C", "O", "C", "C", "C", "C", "C", "C", "H", "H", "H", "H", "H", "H", "H", "H", "H", "H", "H", "H", "H", "H"],
 "positions": [[-0.1916, 0.0632, -0.1152], [-0.1215, -0.028, -0.2148], [0.0067, 0.0316, -0.2688], [0.1018, 0.0519, -0.162], [0.1794, -0.0521, -0.1327], [0.1835, -0.1559, -0.1937], [0.2684, -0.0243, -0.0126], [0.2141, 0.0669, 0.0796], [0.0991, 0.029, 0.1426], [0.0428, -0.098, 0.1336], [-0.076, -0.1249, 0.2015], [-0.1383, -0.0272, 0.2776], [-0.0805, 0.0994, 0.2863], [0.0373, 0.1278, 0.2193], [-0.1282, 0.0836, -0.0291], [-0.2174, 0.1585, -0.1616], [-0.2836, 0.0177, -0.0788], [-0.0986, -0.1245, -0.1691], [-0.1866, -0.0483, -0.3001], [0.052, -0.0321, -0.3444], [-0.01, 0.1312, -0.3093], [0.3604, 0.0212, -0.0489], [0.2928, -0.12, 0.0333], [0.0886, -0.1761, 0.0746], [-0.1194, -0.2236, 0.1938], [-0.2305, -0.0488, 0.3295], [-0.128, 0.1767, 0.3452], [0.083, 0.2255, 0.2242]]}

CC(=O)C/C=C(/NC(C)=O)C1CC1

{"atoms": ["C", "C", "O", "C", "C", "C", "N", "C", "C", "O", "C", "C", "C", "H", "H", "H", "H", "H", "H", "H", "H", "H", "H", "H", "H", "H", "H", "H"],
 "positions": [[0.2015, -0.1067, 0.2929], [0.0745, -0.1588, 0.2309], [0.0612, -0.2754, 0.2004], [-0.0364, -0.0577, 0.2066], [0.0019, 0.0361, 0.0957], [-0.055, 0.0359, -0.0257], [-0.0204, 0.1273, -0.1275], [0.0707, 0.2292, -0.1246], [0.0836, 0.3057, -0.2543], [0.1379, 0.2576, -0.0271], [-0.1652, -0.0543, -0.0695], [-0.1449, -0.1402, -0.1924], [-0.1552, -0.2034, -0.0567], [0.2766, -0.1849, 0.295], [0.2383, -0.0205, 0.2374], [0.1806, -0.073, 0.3946], [-0.0509, 0.0002, 0.2982], [-0.1277, -0.1122, 0.1847], [0.0793, 0.1086, 0.1153], [-0.0674, 0.1117, -0.2149], [0.1839, 0.29, -0.2935], [0.0108, 0.2763, -0.3295], [0.0726, 0.4117, -0.2327], [-0.2645, -0.0122, -0.0586], [-0.2275, -0.1513, -0.2609], [-0.0469, -0.1384, -0.238], [-0.2458, -0.257, -0.0327], [-0.0655, -0.2442, -0.0128]]}

C5=C6 E: C4 and N7 on opposite sides